**Calculated bonds broken and formed (isolated molecules, 298.15 K, bond dissociation enthalpies in kJ/mol, ±2 kJ/mol)**

C=CC1CC(C(F)(F)F)CO1 + OO -> C=CO + OC1CC(C(F)(F)F)CO1: ΔH -260 kJ/mol
  broken: C-C in C=CC1CC(C(F)(F)F)CO1 406, O-O in OO 210
  formed: C-O in C=CO 459, C-O in OC1CC(C(F)(F)F)CO1 417

C=CC1CC(C)CO1 + N -> CC1COC(N)C1 + C=C: ΔH 21 kJ/mol
  broken: C-C in C=CC1CC(C)CO1 401, N-H in N 449
  formed: C-N in CC1COC(N)C1 367, C-H in C=C 462

C=CC1CC(C=O)CO1 + O -> C=CO + O=CC1CCOC1: ΔH 46 kJ/mol
  broken: C-C in C=CC1CC(C=O)CO1 403, O-H in O 496
  formed: C-O in C=CO 459, C-H in O=CC1CCOC1 394

C=CC1CC(Cc2ccccc2)CO1 + N -> C=CN + c1ccc(CC2CCOC2)cc1: ΔH 33 kJ/mol
  broken: C-C in C=CC1CC(Cc2ccccc2)CO1 401, N-H in N 449
  formed: C-N in C=CN 427, C-H in c1ccc(CC2CCOC2)cc1 390